Conformers (calculated, gas phase, atoms numbered as in the SMILES, hydrogens last, ±0.004 eV)

**C#CC[C@@H]1C(=O)NC(=O)[C@@H]1C(N)=O**

conformer: shape | energy above the lowest (eV)
1: C2-C3-C4-C5 65°; C8-C10-C11-N12 24°; C10-C11-N12-H20 180°; hydrogen bond N12-H···O9 1.99 Å | 0.000
2: C2-C3-C4-C5 -179°; C8-C10-C11-N12 102°; C10-C11-N12-H20 -9° | 0.133
3: C2-C3-C4-C5 -62°; C8-C10-C11-N12 17°; C10-C11-N12-H20 175°; hydrogen bond N12-H···O9 1.99 Å | 0.159
4: C2-C3-C4-C5 -82°; C8-C10-C11-N12 79°; C10-C11-N12-H20 -167° | 0.247
5: C2-C3-C4-C5 -165°; C8-C10-C11-N12 -16°; C10-C11-N12-H20 173°; hydrogen bond N12-H···O9 2.10 Å | 0.277

**C#CC[C@@H]1C(=O)NC(=O)[C@H]1C(N)=O**

1: C2-C3-C4-C5 65°; C8-C10-C11-N12 -40°; C10-C11-N12-H20 15°; hydrogen bond N12-H···O9 2.06 Å | 0.000
2: C2-C3-C4-C5 177°; C8-C10-C11-N12 -55°; C10-C11-N12-H20 20°; hydrogen bond N12-H···O9 2.16 Å | 0.089
3: C2-C3-C4-C5 -70°; C8-C10-C11-N12 -42°; C10-C11-N12-H20 176°; hydrogen bond N12-H···O9 2.06 Å | 0.168